Geometry, computed (gas phase, Å, at the energy minimum):

C[Si@@](CS)(CCCO)c1nnc[nH]1, C7H15N3OSSi:

28
C[Si@@](CS)(CCCO)c1nnc[nH]1
C -1.572 -0.989 0.226
N 3.113 -0.710 -1.192
H -2.111 -2.670 -1.019
H -2.552 -0.659 -2.373
H -1.548 -1.630 1.112
H -1.395 -1.725 -3.171
O -0.663 0.038 -2.361
N 1.746 -0.558 -1.172
H -2.572 -0.540 0.210
C -1.382 -1.856 -1.022
H -0.391 -2.314 -1.007
H -1.208 0.570 2.890
H -1.812 2.381 0.493
H 4.583 -0.227 0.255
C -0.219 0.441 2.448
H 0.158 -0.522 2.797
H 2.554 0.632 1.625
N 2.525 0.184 0.719
C -1.542 -1.069 -2.309
C 1.391 -0.016 -0.019
H 0.614 2.694 2.361
C 3.552 -0.254 -0.049
H -1.055 2.078 -1.083
C -0.886 2.091 -0.009
S 0.914 1.670 3.168
H 0.249 -0.294 -2.283
H -0.133 2.849 0.208
Si -0.357 0.402 0.559

Rotational constants (GHz): 0.753, 0.524, 0.367

FCCC[C@@H](F)Br, C4H7BrF2:

14
FCCC[C@@H](F)Br
C -1.692 -0.407 0.770
F 2.401 0.748 0.494
H 2.496 -0.162 -1.291
Br -2.740 -0.900 -0.797
C -0.474 0.394 0.396
H 0.816 -1.311 0.104
C 0.535 -0.396 -0.422
H -0.017 0.716 1.333
H 1.545 1.338 -1.220
H -1.458 -1.346 1.263
H -0.797 1.287 -0.142
C 1.780 0.408 -0.702
H 0.099 -0.691 -1.378
F -2.494 0.324 1.594

Rotational constants (GHz): 3.324, 0.713, 0.605

OCc1ccc2c(n1)CCC2, C9H11NO:

22
OCc1ccc2c(n1)CCC2
H -2.484 -1.053 -0.591
H -2.178 0.633 -2.269
C 1.320 1.251 -0.270
H 2.602 -1.752 2.246
H -0.773 2.529 -1.896
H -1.370 2.759 -0.258
C 1.361 -0.944 0.710
H -3.243 1.539 -1.200
C 2.096 -2.104 1.342
N 0.044 -1.105 0.561
H 0.353 -2.866 1.384
C -1.098 2.003 -0.999
O 1.232 -3.162 1.661
H 2.869 -2.451 0.651
H -2.626 0.138 0.696
H 1.823 2.155 -0.587
C -0.048 1.086 -0.436
C -2.112 -0.092 -0.241
C -0.628 -0.103 -0.005
H 3.103 0.283 0.455
C -2.277 1.044 -1.265
C 2.034 0.211 0.311

Rotational constants (GHz): 2.468, 0.768, 0.597